**Tautomers (calculated, gas phase, 298.15 K, from a machine-learned potential, ±1.4 kJ/mol)**

tautomer A,tautomer B,ΔH (A to B) (kJ/mol),ΔG (A to B) (kJ/mol)
C=CCNC=CN,C=CCNCC=N,4,4
Fc1nn[nH]c1S,Fc1n[nH][nH]c1=S,49,51
Fc1nn[nH]c1S,Fc1[nH]nnc1S,19,16
Fc1nn[nH]c1S,Fc1n[nH]nc1S,-14,-16